# Computed tautomeric equilibria (gas phase, 298.15 K, machine-learned potential, ±1.5 kJ/mol)

tautomer A,tautomer B,ΔH (A to B) (kJ/mol),ΔG (A to B) (kJ/mol),B at equilibrium (%)
CSc1c[nH]c(Br)n1,CSc1cnc(Br)[nH]1,6.9,7.7,4